**Electron affinities of radicals, calculated (isolated molecules, 298.15 K, machine-learned potential, ±0.5 kcal/mol)**

radical,anion,electron affinity (kcal/mol)
[CH2]C(=O)Oc1cocc1C1CC1,[CH2-]C(=O)Oc1cocc1C1CC1,50.5
CC(=O)[CH]OC(=O)NCCl,CC(=O)[CH-]OC(=O)NCCl,61.8
[CH2]C(=O)COC(=O)NCCl,[CH2-]C(=O)COC(=O)NCCl,65.7